Electron affinities of radicals, computed (isolated molecules, 298.15 K, ±2 kJ/mol)

radical: anion | electron affinity (kJ/mol)
[NH]CCC=O: [NH-]CCC=O | 112.2
NC[CH]C=O: NC[CH-]C=O | 189.6
[NH]c1ccc(C(=O)CC=O)cc1: [NH-]c1ccc(C(=O)CC=O)cc1 | 255.6
Nc1ccc(C(=O)[CH]C=O)cc1: Nc1ccc(C(=O)[CH-]C=O)cc1 | 276.5
[NH]c1ccc(CC=O)cc1: [NH-]c1ccc(CC=O)cc1 | 183.5
Nc1ccc([CH]C=O)cc1: Nc1ccc([CH-]C=O)cc1 | 178.7